Reaction energies (calculated, isolated molecules, 298.15 K, machine-learned potential, ±0.03 eV)

reaction: heat of reaction (eV); Gibbs energy of reaction (eV)
- OCCC#CCCc1ccccc1 + nitric acid (O[N+](=O)[O-]) = O=[N+]([O-])c1ccccc1CCC#CCCO + water (O): -1.136; -1.079
- OCCC#CCCc1ccccc1 + methane (C) = CC#CCCc1ccccc1 + ethanol (CCO): 0.233; 0.060
- OCCC#CCc1ccccc1 + nitric acid (O[N+](=O)[O-]) = O=[N+]([O-])c1ccccc1CC#CCCO + water (O): -1.288; -1.183
- OCCC#CCc1ccccc1 + hydrogen ([H][H]) = OCCC=CCc1ccccc1: -1.718; -1.319
- SCC#CCC1CC1 + chlorine (ClCl) = SC(Cl)C#CCC1CC1 + hydrogen chloride (Cl): -1.100; -1.066
- SCC#CCC1CC1 + hydrogen ([H][H]) = CCCCC#CCS: -1.577; -1.248